Distorted molecules, calculated positions (Å), displacements from the relaxed shape (Å), forces (kJ/mol/Å, ±0.9) and work on the way back, half of force times distance (kJ/mol). Atoms in the order of the SMILES, hydrogens last

COS(=O)(=O)OCCN

atom x y z dx dy dz Fx Fy Fz work
C1 -1.179 -2.277 1.386 0.042 0.140 0.012 113.5 -653.1 -76.1 43.8
O2 -1.291 -1.908 0.028 0.065 -0.102 -0.046 -65.5 84.0 -10.5 6.2
S3 -1.445 -0.372 0.007 0.048 -0.129 -0.058 -457.5 380.1 272.0 43.4
O4 -1.786 0.180 -1.205 -0.047 0.083 0.081 -145.0 -90.1 -464.9 19.2
O5 -2.163 0.223 1.107 0.174 0.051 -0.013 -125.8 -243.9 13.3 17.3
O6 -0.177 0.206 0.329 -0.123 -0.010 -0.155 813.7 63.6 128.6 60.3
C7 1.045 0.061 -0.615 0.041 -0.018 -0.104 -327.2 -133.6 42.3 7.7
C8 1.253 1.498 -1.020 0.012 0.092 0.162 -133.0 -1042.0 -1193.2 145.4
N9 1.721 2.110 -0.085 0.028 -0.266 0.106 377.1 1432.2 1039.1 130.1
H10 -1.960 -2.129 2.042 0.155 0.103 0.082 -198.9 103.3 60.0 7.6
H11 -0.276 -2.015 1.843 0.069 0.006 -0.038 134.1 80.0 25.5 -4.4
H12 -1.137 -3.484 1.252 -0.038 -0.008 0.076 5.5 260.2 60.3 -1.1
H13 1.834 -0.068 0.028 -0.041 0.157 -0.035 165.6 -137.3 161.6 17.0
H14 0.720 -0.865 -1.205 -0.008 -0.170 0.020 110.4 179.0 -6.0 15.7
H15 2.019 1.277 -1.895 -0.015 0.016 0.022 -72.8 80.9 127.6 -2.6
H16 0.411 1.587 -1.558 0.078 -0.106 0.162 -336.8 219.8 -164.2 38.1
H17 1.981 3.182 -0.492 0.079 -0.077 0.145 13.4 -332.9 111.1 -21.4
H18 0.996 2.653 0.578 0.047 0.097 0.107 128.9 -250.1 -126.7 15.9

Sum of the work: 538.1 kJ/mol. Energy above the relaxed shape: 525.8 kJ/mol

CC(=O)O[C@@H](C)C(C)=O

atom x y z dx dy dz Fx Fy Fz work
C1 1.953 2.324 0.925 -0.043 0.065 0.137 540.0 -11.5 -684.9 58.9
C2 1.025 1.550 0.190 -0.002 0.127 0.177 -619.0 -373.6 -876.1 100.6
O3 0.149 1.888 -0.878 -0.127 0.068 -0.036 447.2 -12.8 597.9 39.6
O4 1.134 0.197 0.277 0.056 0.064 -0.122 -83.2 -97.5 143.7 14.2
C5 -0.041 -0.760 -0.278 -0.153 -0.059 -0.037 641.8 -131.0 -314.3 39.4
C6 0.285 -2.249 0.086 -0.069 -0.137 -0.168 -48.8 966.8 827.9 134.1
C7 -1.290 -0.230 0.121 0.013 0.024 -0.003 214.1 -794.7 -1526.6 5.9
C8 -2.241 -0.442 -0.838 0.115 0.062 0.078 -811.0 -323.1 -328.5 69.5
O9 -1.315 0.323 1.004 0.221 0.082 -0.196 -210.4 1223.6 2064.2 175.4
H10 1.973 3.254 0.317 -0.039 -0.009 -0.065 33.4 -10.5 131.5 4.9
H11 3.079 1.754 0.919 0.091 -0.061 0.169 -301.1 150.5 -30.7 20.9
H12 1.705 2.298 1.835 0.025 0.015 0.006 -186.4 77.8 698.3 -0.3
H13 0.262 -0.710 -1.348 0.022 -0.079 -0.026 -101.6 42.8 42.2 3.4
H14 0.242 -2.041 1.463 0.003 0.103 0.127 8.0 -112.9 -358.3 28.6
H15 1.227 -2.302 -0.038 -0.132 0.133 -0.032 619.9 -149.0 -132.3 48.7
H16 -0.361 -2.893 -0.094 0.000 -0.094 0.102 -524.5 -555.5 -207.7 -15.5
H17 -2.096 -1.511 -1.070 0.160 -0.010 0.275 -25.4 5.4 -46.1 8.4
H18 -3.470 -0.462 -0.573 -0.126 -0.088 -0.087 331.4 47.9 -0.8 23.0
H19 -2.235 0.040 -1.801 -0.029 -0.177 -0.079 75.6 57.2 0.5 6.2

Sum of the work: 765.6 kJ/mol. Energy above the relaxed shape: 816.1 kJ/mol

C/C=C/C=C\C=C/CCl

atom x y z dx dy dz Fx Fy Fz work
C1 3.365 -2.156 0.635 0.010 0.009 0.008 23.3 -58.9 -23.5 0.2
C2 1.976 -1.810 1.072 0.007 0.013 0.010 -24.1 -2.3 -33.8 0.3
C3 1.149 -0.953 0.434 -0.022 -0.014 -0.008 93.4 -64.0 48.1 0.8
C4 -0.164 -0.678 0.922 0.004 -0.037 0.010 -89.8 159.2 -121.1 3.7
C5 -1.026 0.240 0.357 0.018 0.011 -0.007 42.3 -143.7 107.9 0.8
C6 -0.803 1.044 -0.800 -0.013 -0.001 0.007 214.5 -52.4 -41.5 1.5
C7 -1.658 1.875 -1.374 0.002 -0.006 0.025 -164.0 69.8 5.0 0.3
C8 -3.102 2.090 -0.927 -0.035 -0.020 0.054 153.6 231.8 -389.6 15.5
Cl9 -3.305 3.848 -0.481 -0.003 0.025 0.001 -1.3 -56.0 19.1 0.7
H10 3.636 -1.601 -0.280 -0.005 0.001 -0.022 -6.9 -21.2 41.2 0.4
H11 4.117 -1.932 1.423 0.044 0.017 0.004 -45.8 -20.3 -45.9 1.3
H12 3.418 -3.257 0.395 -0.023 -0.028 -0.007 9.2 103.0 29.4 1.7
H13 1.555 -2.358 1.909 -0.036 -0.030 -0.036 17.8 5.7 16.7 0.7
H14 1.522 -0.458 -0.443 -0.020 -0.025 -0.003 0.6 24.4 -25.0 0.3
H15 -0.474 -1.182 1.810 0.009 0.001 0.015 -19.2 -28.7 39.2 -0.2
H16 -1.978 0.323 0.842 0.029 -0.003 -0.004 -35.9 13.5 17.7 0.6
H17 0.215 0.979 -1.262 0.018 0.000 -0.016 -97.6 9.4 42.7 1.2
H18 -1.329 2.466 -2.214 0.004 0.018 0.047 -11.0 5.0 -10.1 0.2
H19 -3.400 1.479 -0.185 -0.033 -0.022 -0.048 -97.0 -162.8 249.5 2.6
H20 -3.763 1.993 -1.818 -0.003 0.044 -0.016 37.6 -11.8 73.9 0.9

Sum of the work: 33.5 kJ/mol. Energy above the relaxed shape: 33.1 kJ/mol